Isomers (computed, isolated molecules, 298.15 K)

**C6H11BrN2O3 (±0.01 eV)**

| isomer | enthalpy above the lowest of these (eV) |
| --- | --- |
| C[C@H]1CCN[C@@H]([N+](=O)[O-])[C@]1(O)Br | 0.027 |
| C[C@H]1CCN[C@@H]([N+](=O)[O-])[C@@]1(O)Br | 0.000 |
| C[C@H]1CCN[C@H]([N+](=O)[O-])[C@@]1(O)Br | 0.127 |
| C[C@H]1CCN[C@H]([N+](=O)[O-])[C@]1(O)Br | 0.163 |

**C5H11NO (±0.007 eV)**

| isomer | enthalpy above the lowest of these (eV) |
| --- | --- |
| CC/N=C/CCO | 0.000 |
| CC/N=C\CCO | 0.287 |

**C16H14N4S (±0.04 eV)**

| isomer | enthalpy above the lowest of these (eV) |
| --- | --- |
| C(=N\c1cncnc1)/c1ccccc1NCc1ccsc1 | 0.000 |
| C(=N\c1nncs1)/c1ccccc1NCc1ccccc1 | 0.216 |

**C7H10N2O (±0.009 eV)**

| isomer | enthalpy above the lowest of these (eV) |
| --- | --- |
| C#CC/N=C\CNC(C)=O | 0.222 |
| C#CC/N=C/CNC(C)=O | 0.000 |

**C11H12N3O2P (±0.03 eV)**

| isomer | enthalpy above the lowest of these (eV) |
| --- | --- |
| CP(C)c1cc(-c2ccc([N+](=O)[O-])cc2)n[nH]1 | 0.000 |
| CP(C)c1cc(-c2ccc([N+](=O)[O-])cc2)[nH]n1 | 0.137 |
| Cc1nnc(P(C)C)c2cccc([N+](=O)[O-])c12 | 0.766 |

**C14H18O (±0.011 eV)**

| isomer | enthalpy above the lowest of these (eV) |
| --- | --- |
| C=CC[C@H](C=C)C[C@@H](C=C)c1ccco1 | 0.000 |
| C=CC[C@H](C=C)C[C@H](C=C)c1ccco1 | 0.010 |

**C6H11O5P (±0.02 eV)**

| isomer | enthalpy above the lowest of these (eV) |
| --- | --- |
| O=C(CP(=O)(O)O)OCC1CC1 | 0.848 |
| CC(=O)C/C=C\COP(=O)(O)O | 0.089 |
| O=C(CC1CCC1)OP(=O)(O)O | 0.000 |

**C14H22N2O3 (±0.04 eV)**

| isomer | enthalpy above the lowest of these (eV) |
| --- | --- |
| Oc1ncc(CCC[C@H]2COC[C@H]3CCOC[C@H]23)[nH]1 | 0.000 |
| CCO[C@]1(NC(C)=O)[C@H](C)[C@H]2CN(C#COC)C[C@H]21 | 3.031 |